# Vibrations (calculated, isolated molecules, harmonic)

## O=C(O)N1CC[C@@H]([N+](=O)[O-])CC1=O, C6H8N2O5

Vibrational wavenumbers, cm⁻¹: 45, 55, 70, 112, 166, 246, 294, 303, 342, 360, 436, 479, 496, 550, 600, 620, 646, 706, 752, 784, 801, 875, 898, 902, 924, 964, 1012, 1069, 1084, 1136, 1191, 1209, 1244, 1258, 1286, 1341, 1354, 1372, 1382, 1393, 1410, 1447, 1469, 1489, 1521, 1535, 1614, 1706, 1856, 3060, 3065, 3068, 3127, 3131, 3141, 3154, 3239
Zero-point energy: 99.8 kcal/mol
Entropy at 298.15 K (vibrations below 60 cm^-1 counted as 60): 437.7 J/(mol K)
Rotational constants (GHz): 1.515, 0.586, 0.514

## O=C(O)N1CC[C@@H](c2ccccc2)CC1=O, C12H13NO3

Vibrational wavenumbers, cm⁻¹: 30, 46, 67, 111, 117, 194, 231, 260, 296, 330, 350, 410, 414, 468, 486, 508, 544, 596, 615, 617, 629, 711, 725, 745, 761, 789, 808, 859, 888, 916, 921, 932, 959, 989, 1008, 1008, 1018, 1050, 1063, 1068, 1109, 1128, 1174, 1185, 1192, 1208, 1216, 1240, 1245, 1272, 1327, 1334, 1345, 1361, 1373, 1390, 1398, 1454, 1471, 1487, 1493, 1523, 1536, 1538, 1632, 1654, 1690, 1850, 3040, 3048, 3058, 3068, 3102, 3118, 3144, 3163, 3179, 3190, 3199, 3199, 3210
Zero-point energy: 148.8 kcal/mol
Entropy at 298.15 K (vibrations below 60 cm^-1 counted as 60): 473.9 J/(mol K)
Rotational constants (GHz): 0.956, 0.354, 0.342

## O=C1C[C@@H](Br)CCN1, C5H8BrNO

Vibrational wavenumbers, cm⁻¹: 101, 114, 187, 219, 265, 398, 454, 490, 544, 630, 656, 742, 822, 900, 918, 972, 999, 1089, 1122, 1161, 1182, 1213, 1266, 1293, 1313, 1356, 1364, 1390, 1410, 1469, 1493, 1500, 1536, 1760, 3015, 3057, 3060, 3091, 3094, 3122, 3138, 3609
Zero-point energy: 82.2 kcal/mol
Entropy at 298.15 K (vibrations below 60 cm^-1 counted as 60): 372.1 J/(mol K)
Rotational constants (GHz): 3.085, 0.729, 0.604

## O=C1C[C@@H](Br)CCN1Br, C5H7Br2NO

Vibrational wavenumbers, cm⁻¹: 44, 77, 162, 205, 216, 288, 294, 333, 471, 518, 533, 615, 625, 733, 843, 907, 929, 984, 1019, 1054, 1116, 1170, 1176, 1200, 1261, 1287, 1328, 1335, 1374, 1388, 1432, 1462, 1482, 1526, 1755, 3039, 3042, 3049, 3109, 3114, 3127, 3140
Zero-point energy: 75.4 kcal/mol
Entropy at 298.15 K (vibrations below 60 cm^-1 counted as 60): 407.5 J/(mol K)
Rotational constants (GHz): 1.600, 0.402, 0.389